Enthalpies of isomers of C8H14O2 (calculated, isolated molecules, 298.15 K, machine-learned potential, ±0.5 kcal/mol):

isomer                           ΔH relative to the lowest isomer listed (kcal/mol)
C[C@@H]1CC[C@@H](O)[C@H](C=O)C1  0.0
C=CC(C)(C)COC(C)=O               5.2
OCC[C@@]12CCCC[C@@H]1O2          22.1
C=C(C)/C=C(\O)CCCO               24.7
C=C(/C=C/CCO)COC                 44.4
C=CO[C@@H](/C=C/CC)OC            45.8